Bond dissociation enthalpy by substituent (computed, gas phase, 298.15 K, ±2 kJ/mol):

substituent: molecule; product; bond dissociation enthalpy (kJ/mol)
silyl: [N-]=[N+]=NCC[SiH3]; [N-]=[N+]=N[CH]C[SiH3] + [H]; 375
dimethylamino: CN(C)CCN=[N+]=[N-]; CN(C)C[CH]N=[N+]=[N-] + [H]; 376
isopropyl: CC(C)CCN=[N+]=[N-]; CC(C)C[CH]N=[N+]=[N-] + [H]; 376
H: CCN=[N+]=[N-]; C[CH]N=[N+]=[N-] + [H]; 377
hydroxymethyl: [N-]=[N+]=NCCCO; [N-]=[N+]=N[CH]CCO + [H]; 381
carboxy: [N-]=[N+]=NCCC(=O)O; [N-]=[N+]=N[CH]CC(=O)O + [H]; 382
allyl: C=CCCCN=[N+]=[N-]; C=CCC[CH]N=[N+]=[N-] + [H]; 382
amino: [N-]=[N+]=NCCN; [N-]=[N+]=N[CH]CN + [H]; 383
cyclopropyl: [N-]=[N+]=NCCC1CC1; [N-]=[N+]=N[CH]CC1CC1 + [H]; 384
4-methylphenyl: Cc1ccc(CCN=[N+]=[N-])cc1; Cc1ccc(C[CH]N=[N+]=[N-])cc1 + [H]; 384
cyano: N#CCCN=[N+]=[N-]; N#CC[CH]N=[N+]=[N-] + [H]; 385
phenoxy: [N-]=[N+]=NCCOc1ccccc1; [N-]=[N+]=N[CH]COc1ccccc1 + [H]; 385

dimethylamino: CN(C)c1cccc(F)c1; CN(C)c1[c]ccc(F)c1 + [H]; 470
acetyl: CC(=O)c1cccc(F)c1; CC(=O)c1[c]ccc(F)c1 + [H]; 472
vinyl: C=Cc1cccc(F)c1; C=Cc1[c]ccc(F)c1 + [H]; 473
benzyl: Fc1cccc(Cc2ccccc2)c1; Fc1cc[c]c(Cc2ccccc2)c1 + [H]; 475
methyl: Cc1cccc(F)c1; Cc1[c]ccc(F)c1 + [H]; 475
methoxy: COc1cccc(F)c1; COc1[c]ccc(F)c1 + [H]; 475
H: fluorobenzene, Fc1ccccc1; Fc1cc[c]cc1 + [H]; 476
2-furyl: Fc1cccc(-c2ccco2)c1; Fc1cc[c]c(-c2ccco2)c1 + [H]; 476
amino: Nc1cccc(F)c1; Nc1[c]ccc(F)c1 + [H]; 478
ethynyl: C#Cc1cccc(F)c1; C#Cc1[c]ccc(F)c1 + [H]; 481
chloro: Fc1cccc(Cl)c1; Fc1cc[c]c(Cl)c1 + [H]; 483
nitro: O=[N+]([O-])c1cccc(F)c1; O=[N+]([O-])c1[c]ccc(F)c1 + [H]; 487

isopropyl: CC(C)c1cc(Cc2ccccc2)on1; CC(C)c1[c]c(Cc2ccccc2)on1 + [H]; 506
silyl: [SiH3]c1cc(Cc2ccccc2)on1; [SiH3]c1[c]c(Cc2ccccc2)on1 + [H]; 507
hydroxymethyl: OCc1cc(Cc2ccccc2)on1; OCc1[c]c(Cc2ccccc2)on1 + [H]; 509
H: c1ccc(Cc2ccno2)cc1; [c]1cnoc1Cc1ccccc1 + [H]; 510
acetamido: CC(=O)Nc1cc(Cc2ccccc2)on1; CC(=O)Nc1[c]c(Cc2ccccc2)on1 + [H]; 511
methoxy: COc1cc(Cc2ccccc2)on1; COc1[c]c(Cc2ccccc2)on1 + [H]; 511
mercapto: Sc1cc(Cc2ccccc2)on1; Sc1[c]c(Cc2ccccc2)on1 + [H]; 511
acetoxy: CC(=O)Oc1cc(Cc2ccccc2)on1; CC(=O)Oc1[c]c(Cc2ccccc2)on1 + [H]; 511
carboxy: O=C(O)c1cc(Cc2ccccc2)on1; O=C(O)c1[c]c(Cc2ccccc2)on1 + [H]; 514
trifluoromethyl: FC(F)(F)c1cc(Cc2ccccc2)on1; FC(F)(F)c1[c]c(Cc2ccccc2)on1 + [H]; 515
acetyl: CC(=O)c1cc(Cc2ccccc2)on1; CC(=O)c1[c]c(Cc2ccccc2)on1 + [H]; 515
nitro: O=[N+]([O-])c1cc(Cc2ccccc2)on1; O=[N+]([O-])c1[c]c(Cc2ccccc2)on1 + [H]; 519